Conformers, calculated (isolated molecules, atoms numbered as in the SMILES, hydrogens last, machine-learned potential, ±0.1 kcal/mol)

Cc1cc(CO)nc(C(F)(F)F)n1

| conformer | shape | energy above the lowest (kcal/mol) |
| --- | --- | --- |
| 1 | C3-C4-C5-O6 180°; C4-C5-O6-H20 1°; N7-C8-C9-F10 -1°; hydrogen bond O6-H···N7 2.01 Å | 0.00 |
| 2 | C3-C4-C5-O6 -161°; C4-C5-O6-H20 -22°; N7-C8-C9-F10 -137°; hydrogen bond O6-H···N7 2.08 Å | 0.49 |
| 3 | C3-C4-C5-O6 0°; C4-C5-O6-H20 -180°; N7-C8-C9-F10 23° | 0.74 |
| 4 | C3-C4-C5-O6 -11°; C4-C5-O6-H20 -79°; N7-C8-C9-F10 54° | 1.12 |

Cc1cc(CP(C)C)c(C)cc1Cl

| conformer | shape | energy above the lowest (kcal/mol) |
| --- | --- | --- |
| 1 | C3-C4-C5-P6 98°; C4-C5-P6-C7 -73° | 0.00 |
| 2 | C3-C4-C5-P6 83°; C4-C5-P6-C7 44° | 0.87 |
| 3 | C3-C4-C5-P6 68°; C4-C5-P6-C7 172° | 0.94 |

Cc1cc(CSc2ccc(NS(=O)(=O)c3ccccc3)cn2)c[nH]1

| conformer | shape | energy above the lowest (kcal/mol) |
| --- | --- | --- |
| 1 | C3-C4-C5-S6 90°; C4-C5-S6-C7 -81°; C5-S6-C7-C8 169°; C9-C10-N11-S12 -71°; C10-N11-S12-O13 -173° | 0.00 |
| 2 | C3-C4-C5-S6 -74°; C4-C5-S6-C7 -73°; C5-S6-C7-C8 163°; C9-C10-N11-S12 69°; C10-N11-S12-O13 173° | 0.83 |
| 3 | C3-C4-C5-S6 -76°; C4-C5-S6-C7 -74°; C5-S6-C7-C8 165°; C9-C10-N11-S12 108°; C10-N11-S12-O13 -172° | 1.35 |
| 4 | C3-C4-C5-S6 -70°; C4-C5-S6-C7 176°; C5-S6-C7-C8 -177°; C9-C10-N11-S12 -105°; C10-N11-S12-O13 -56° | 1.87 |
| 5 | C3-C4-C5-S6 77°; C4-C5-S6-C7 60°; C5-S6-C7-C8 -128°; C9-C10-N11-S12 141°; C10-N11-S12-O13 -168° | 1.97 |

Cc1cc(CSc2nn[nH]n2)c(Cl)c([C@@H](F)O[C@H]2CS2)c1

| conformer | shape | energy above the lowest (kcal/mol) |
| --- | --- | --- |
| 1 | C3-C4-C5-S6 -107°; C4-C5-S6-C7 78°; C5-S6-C7-N8 -170°; C12-C14-C15-F16 162°; C14-C15-O17-C18 174° | 0.00 |
| 2 | C3-C4-C5-S6 -93°; C4-C5-S6-C7 -177°; C5-S6-C7-N8 -2°; C12-C14-C15-F16 161°; C14-C15-O17-C18 174° | 0.55 |
| 3 | C3-C4-C5-S6 -2°; C4-C5-S6-C7 -73°; C5-S6-C7-N8 -11°; C12-C14-C15-F16 162°; C14-C15-O17-C18 174° | 0.84 |
| 4 | C3-C4-C5-S6 41°; C4-C5-S6-C7 66°; C5-S6-C7-N8 -173°; C12-C14-C15-F16 160°; C14-C15-O17-C18 174° | 1.01 |
| 5 | C3-C4-C5-S6 41°; C4-C5-S6-C7 66°; C5-S6-C7-N8 13°; C12-C14-C15-F16 81°; C14-C15-O17-C18 176° | 1.74 |